Heats of reaction (calculated, gas phase, 298.15 K, ±0.02 eV):

reaction	type	heat of reaction (eV)	ΔG (eV)
CC(=O)OC=CCS + hydrogen chloride (Cl) ⇌ CC(=O)OCC(Cl)CS	addition of hydrogen chloride to the C=C bond	-0.651	-0.163
CC(=O)OC=CCS + hydrogen bromide (Br) ⇌ CC(=O)OC(Br)CCS	addition of hydrogen bromide to the C=C bond	-0.729	-0.246
CC(=O)OC=CCS + chlorine (ClCl) ⇌ CC(=O)OC=CC(S)Cl + hydrogen chloride (Cl)	chlorination of a saturated carbon	-1.168	-1.135
CC(=O)OC=CCS + water (O) ⇌ acetic acid (CC(=O)O) + OC=CCS	hydrolysis of the C(=O)-O bond	-0.029	-0.064
CC(C)C=CCS + chlorine (ClCl) ⇌ CC(C)(Cl)C=CCS + hydrogen chloride (Cl)	chlorination of a saturated carbon	-1.401	-1.350
CC(C)C=CCS + methane (C) ⇌ CC=CC(C)C + methanethiol (CS)	exchange of groups with methane	0.164	0.073
CC(C)C=CCS + hydrogen chloride (Cl) ⇌ CC(C)CC(Cl)CS	addition of hydrogen chloride to the C=C bond	-0.656	-0.172
CC(C)C=CCS + water (O) ⇌ CC(C)CC(O)CS	addition of water to the C=C bond	-0.504	0.010
CCC=CCS + water (O) ⇌ CCCC(O)CS	addition of water to the C=C bond	-0.492	0.021
CCC=CCS + hydrogen ([H][H]) ⇌ CCCCCS	hydrogenation of the C=C bond	-1.204	-0.832
CCC=CCS + hydrogen chloride (Cl) ⇌ CCC(Cl)CCS	addition of hydrogen chloride to the C=C bond	-0.674	-0.205
CCC=CCS + chlorine (ClCl) ⇌ CC(Cl)C=CCS + hydrogen chloride (Cl)	chlorination of a saturated carbon	-1.341	-1.309
COCC=CCS + 1,3-butadiene (C=CC=C) ⇌ COCC1CC=CCC1CS	Diels-Alder reaction with 1,3-butadiene	-1.721	-1.045
COCC=CCS + hydrogen chloride (Cl) ⇌ COCC(Cl)CCS	addition of hydrogen chloride to the C=C bond	-0.692	-0.231
COCC=CCS + hydrogen chloride (Cl) ⇌ COCCC(Cl)CS	addition of hydrogen chloride to the C=C bond	-0.754	-0.249
COCC=CCS + hydrogen bromide (Br) ⇌ COCCC(Br)CS	addition of hydrogen bromide to the C=C bond	-0.816	-0.315
CS(=O)C=CCS + methane (C) ⇌ CC=CS(C)=O + methanethiol (CS)	exchange of groups with methane	0.112	0.027
CS(=O)C=CCS + methane (C) ⇌ C=CS(C)=O + CCS	exchange of groups with methane	0.208	0.134
CS(=O)C=CCS + chlorine (ClCl) ⇌ O=S(C=CCS)CCl + hydrogen chloride (Cl)	chlorination of a saturated carbon	-1.064	-1.042
CS(=O)C=CCS + hydrogen bromide (Br) ⇌ CS(=O)C(Br)CCS	addition of hydrogen bromide to the C=C bond	-0.750	-0.267
C[Si](C)(C)C=CCS + hydrogen bromide (Br) ⇌ C[Si](C)(C)CC(Br)CS	addition of hydrogen bromide to the C=C bond	-0.778	-0.279
C[Si](C)(C)C=CCS + methane (C) ⇌ CC=C[Si](C)(C)C + methanethiol (CS)	exchange of groups with methane	0.122	0.021
C[Si](C)(C)C=CCS + hydrogen bromide (Br) ⇌ C[Si](C)(C)C(Br)CCS	addition of hydrogen bromide to the C=C bond	-0.767	-0.279
C[Si](C)(C)C=CCS + methane (C) ⇌ C=C[Si](C)(C)C + CCS	exchange of groups with methane	0.225	0.134